**Heats of reaction, calculated (isolated molecules, 298.15 K, ±0.6 kcal/mol)**

| reaction | type | reaction enthalpy (kcal/mol) | ΔG (kcal/mol) |
| --- | --- | --- | --- |
| C#Cc1coc(S)n1 + C = C#C + Cc1coc(S)n1 | exchange of groups with methane | 4.4 | 4.2 |
| C#Cc1coc(S)n1 + [H][H] = C=Cc1coc(S)n1 | hydrogenation of the C#C bond to C=C | -44.4 | -35.5 |
| C#Cc1coc(S)n1 + O[N+](=O)[O-] = C#Cc1nc(S)oc1[N+](=O)[O-] + O | nitration of the aromatic ring with nitric acid | -20.6 | -19.4 |
| C#Cc1coc(S)n1 + ClCl = C#Cc1nc(S)oc1Cl + Cl | chlorination of the aromatic ring | -24.9 | -24.6 |